A distorted molecule: calculated positions (Å) and forces (eV/Å, ±0.009); atoms in the order of the SMILES, hydrogens last

# CC(=O)CN(C=O)CN(C)C

Energy above the relaxed shape: 2.139 eV

atom x y z Fx Fy Fz
C1 2.458 2.567 0.714 3.577 0.884 1.489
C2 2.058 1.192 0.538 0.353 -4.916 -4.282
O3 2.744 0.243 -0.061 -2.302 4.341 3.071
C4 0.578 0.941 0.779 0.320 -1.231 4.442
N5 0.248 -0.535 0.842 -0.025 6.741 -5.115
C6 0.454 -1.186 1.909 -1.854 -4.910 -0.030
O7 0.774 -0.803 2.970 1.503 1.509 3.436
C8 -0.095 -1.019 -0.457 0.972 0.439 0.152
N9 -1.269 -0.459 -0.986 -2.900 -0.140 0.149
C10 -1.406 -0.861 -2.381 -5.513 -1.578 1.504
C11 -2.492 -0.888 -0.233 3.547 -2.806 2.020
H12 3.474 2.720 0.305 -0.669 0.009 -0.460
H13 2.703 2.777 1.772 -0.549 -0.366 -0.004
H14 1.794 3.348 0.444 -0.878 0.275 -0.617
H15 -0.094 1.541 0.188 -0.087 -0.266 -0.662
H16 0.395 1.294 1.877 0.259 -0.404 -1.717
H17 0.092 -2.231 1.704 0.547 -0.076 0.483
H18 -0.145 -2.046 -0.331 -0.174 -2.572 -0.148
H19 0.661 -0.772 -1.194 0.655 -0.125 0.247
H20 -2.366 -0.391 -2.806 1.353 -0.557 0.676
H21 -1.556 -1.980 -2.572 0.456 1.105 0.530
H22 -0.656 -0.507 -2.908 3.739 1.499 -2.552
H23 -2.402 -0.664 0.856 0.115 0.208 -0.879
H24 -2.616 -2.040 -0.233 0.186 1.452 -0.361
H25 -3.329 -0.461 -0.595 -2.633 1.489 -1.368